A relaxed molecule: calculated positions (Å); atoms in the order of the SMILES, hydrogens last

Positions:
C1 -1.091 1.771 -0.685
S2 -1.192 -0.018 -0.608
O3 -2.366 -0.365 0.230
C4 0.254 -0.223 0.520
C5 1.552 -0.413 -0.242
N6 1.654 -1.888 -0.375
N7 0.847 -2.436 0.394
N8 0.146 -1.510 1.161
H9 -1.882 2.116 -1.346
H10 -1.240 2.169 0.317
H11 -0.121 2.061 -1.086
H12 0.239 0.590 1.242
H13 2.415 -0.065 0.326
H14 1.572 0.041 -1.232
H15 -0.788 -1.832 1.384

Bonds of each atom but hydrogen, with their lengths:
C1: S2 1.794, H9 1.087, H10 1.088, H11 1.089
S2: C1 1.794, O3 1.484, C4 1.845
O3: S2 1.484
C4: S2 1.845, C5 1.517, N8 1.442, H12 1.087
C5: C4 1.517, N6 1.484, H13 1.090, H14 1.089
N6: C5 1.484, N7 1.242
N7: N6 1.242, N8 1.392
N8: C4 1.442, N7 1.392, H15 1.013

Double bonds: S2=O3, N6=N7

SMILES: C[S@](=O)[C@@H]1CN=NN1